Reaction enthalpies from bond strengths (calculated, gas phase, 298.15 K, bond dissociation enthalpies in kJ/mol, ±2 kJ/mol)

C=CCC=CC(F)(F)F + OO -> C=C(O)CC=CC(F)(F)F + O: ΔH -292.6 kJ/mol
  broken: C-H in C=CCC=CC(F)(F)F 453.5, O-O in OO 209.5
  formed: C-O in C=C(O)CC=CC(F)(F)F 459.2, H-O in O 496.4

O=CCCCCON=O + CCl -> C + O=CCCC(Cl)CON=O: ΔH -23.5 kJ/mol
  broken: H-C in O=CCCCCON=O 418.9, C-Cl in CCl 349.7
  formed: H-C in C 438.0, C-Cl in O=CCCC(Cl)CON=O 354.1